# Bond dissociation enthalpies (calculated, gas phase, 298.15 K, from a machine-learned potential, ±2 kJ/mol)

## ClCCc1ccco1

bond: radicals formed | bond dissociation enthalpy (kJ/mol)
C-H: ClCCc1[c]cco1 + hydrogen atom, [H] | 502
C-H: ClCCc1c[c]co1 + hydrogen atom, [H] | 502
C-H: ClCCc1cc[c]o1 + hydrogen atom, [H] | 502
C-C: [CH2]CCl + [c]1ccco1 | 467
C-H: Cl[CH]Cc1ccco1 + hydrogen atom, [H] | 412
C-Cl: chlorine atom, [Cl] + [CH2]Cc1ccco1 | 357
C-H: ClC[CH]c1ccco1 + hydrogen atom, [H] | 356
C-C: [CH2]Cl + [CH2]c1ccco1 | 307

## S=C(CC1CO1)OCC1CC1

C-H: S=C(CC1CO1)OCC1[CH]C1 + hydrogen atom, [H] | 458
C-H: S=C(CC1CO1)OC[C]1CC1 + hydrogen atom, [H] | 451
C-H: S=C(CC1[CH]O1)OCC1CC1 + hydrogen atom, [H] | 437
C-H: S=C(C[C]1CO1)OCC1CC1 + hydrogen atom, [H] | 433
C-C: [CH2]OC(=S)CC1CO1 + [CH]1CC1 | 415
C-H: S=C(CC1CO1)O[CH]C1CC1 + hydrogen atom, [H] | 402
C-O: S=[C]CC1CO1 + [O]CC1CC1 | 397
C-H: S=C([CH]C1CO1)OCC1CC1 + hydrogen atom, [H] | 367
C-C: S=[C]OCC1CC1 + [CH2]C1CO1 | 361
C-C: [CH2]C(=S)OCC1CC1 + [CH]1CO1 | 356
C-O: [O]C(=S)CC1CO1 + [CH2]C1CC1 | 265

## N#Cc1ccc(C=CC=N)cc1

C-C: [C]#N + N=CC=Cc1cc[c]cc1 | 555
C-C: N#Cc1cc[c]cc1 + [CH]=CC=N | 490
C-H: N#Cc1c[c]c(C=CC=N)cc1 + hydrogen atom, [H] | 476
C-H: N#Cc1[c]cc(C=CC=N)cc1 + hydrogen atom, [H] | 474
C-H: N#Cc1ccc(C=[C]C=N)cc1 + hydrogen atom, [H] | 445
C-H: N#Cc1ccc([C]=CC=N)cc1 + hydrogen atom, [H] | 431
C-C: [CH]=Cc1ccc(C#N)cc1 + [CH]=N | 430
N-H: [N]=CC=Cc1ccc(C#N)cc1 + hydrogen atom, [H] | 379
C-H: N#Cc1ccc(C=C[C]=N)cc1 + hydrogen atom, [H] | 369